**Reaction enthalpies from bond strengths (calculated, gas phase, 298.15 K, bond dissociation enthalpies in kJ/mol, ±2 kJ/mol)**

CC(=O)OOC(=O)CF + O (water) -> CC(=O)OO (peracetic acid) + O=C(O)CF: ΔH -15 kJ/mol
  broken: O-O in CC(=O)OOC(=O)CF 147, O-H in O (water) 496
  formed: O-O in CC(=O)OO (peracetic acid) 192, O-H in O=C(O)CF 466

C=C=Cc1ccco1 + ClCl (chlorine) -> ClC=C=Cc1ccco1 + Cl (hydrogen chloride): ΔH -109 kJ/mol
  broken: C-H in C=C=Cc1ccco1 341, Cl-Cl in ClCl (chlorine) 242
  formed: C-Cl in ClC=C=Cc1ccco1 261, H-Cl in Cl (hydrogen chloride) 431

C#CCC(N)C(=O)O + CCl (chloromethane) -> C#CCC(C)C(=O)O + NCl: ΔH 83 kJ/mol
  broken: C-N in C#CCC(N)C(=O)O 343, C-Cl in CCl (chloromethane) 350
  formed: C-C in C#CCC(C)C(=O)O 354, N-Cl in NCl 256